One bond to hydrogen stretched or pressed: calculated positions (Å) and forces (meV/Å, ±9); atoms in the order of the SMILES, hydrogens last

molecule,bond,relaxed length (Å),length (Å),"force on H, away from its neighbour (meV/Å)",energy above the relaxed shape (meV)
C#C/C=C(/Oc1ccccc1)C1CC1,C14–H26,1.080,1.403,-4788,1048
CC(=O)CSSCC1CC1,C10–H21,1.080,1.403,-4681,1022
Cc1ccc([C@H]2C(=O)NC(=O)[C@@H]2[S@](C)=O)cc1,C14–H28,1.088,1.196,-2703,163

C#C/C=C(/Oc1ccccc1)C1CC1

26
positions, forces
C -1.154 1.970 3.976 -4 11 72
C -0.956 1.865 2.789 -6 -6 -46
C -0.757 1.754 1.386 22 -15 0
C 0.237 1.034 0.843 -39 3 -66
O 0.377 1.033 -0.532 -45 1 2
C -0.332 0.102 -1.257 1 1 54
C -1.202 -0.818 -0.684 -4 -14 -49
C -1.862 -1.724 -1.511 -21 -17 29
C -1.663 -1.714 -2.885 -3 -1 12
C -0.788 -0.784 -3.440 -4 -22 -6
C -0.120 0.123 -2.632 8 28 -6
C 1.265 0.293 1.582 49 134 -144
C 1.929 -0.913 0.959 67 69 -169
C 2.699 0.357 1.104 611 2146 -3504
H -1.322 2.067 5.020 4 -4 -23
H -1.442 2.269 0.727 2 0 5
H -1.364 -0.829 0.382 -3 2 15
H -2.539 -2.442 -1.066 21 17 -18
H -2.180 -2.421 -3.516 -2 1 -2
H -0.623 -0.765 -4.507 2 5 -14
H 0.563 0.852 -3.045 4 0 3
H 1.112 0.272 2.650 17 40 28
H 2.159 -1.733 1.623 45 -2 -4
H 1.616 -1.197 -0.033 -26 -12 13
H 3.462 0.419 1.864 95 146 -182
H 2.938 1.099 -0.063 -789 -2513 3999

CC(=O)CSSCC1CC1

22
positions, forces
C 2.440 -1.861 1.671 -23 -13 -43
C 1.026 -1.360 1.558 28 -14 7
O 0.529 -0.633 2.388 -14 14 -3
C 0.216 -1.790 0.352 31 -13 12
S 1.009 -1.374 -1.230 -6 -5 -15
S 1.666 0.528 -0.968 4 10 12
C 0.238 1.580 -1.365 59 -58 -27
C -0.895 1.511 -0.385 -12 124 -195
C -2.065 0.610 -0.664 -44 66 -217
C -2.214 2.099 -0.804 -122 1338 -3784
H 2.523 -2.893 1.332 2 13 4
H 2.774 -1.764 2.698 6 5 24
H 3.079 -1.254 1.028 -2 -2 5
H 0.135 -2.880 0.333 -4 -1 0
H -0.772 -1.346 0.414 -22 10 -1
H -0.098 1.341 -2.374 -20 4 22
H 0.677 2.580 -1.383 -16 11 11
H -0.613 1.628 0.653 -6 55 9
H -2.547 0.137 0.178 -54 8 18
H -2.033 0.019 -1.568 20 -9 23
H -2.301 2.623 -2.103 277 -1705 4351
H -2.793 2.624 -0.061 -79 163 -216

Cc1ccc([C@H]2C(=O)NC(=O)[C@@H]2[S@](C)=O)cc1

30
positions, forces
C -4.495 -1.847 0.388 -7 36 11
C -3.113 -1.343 0.084 -9 -2 2
C -2.400 -1.826 -1.012 -11 -5 14
C -1.132 -1.344 -1.311 40 -4 -30
C -0.539 -0.367 -0.516 1 -3 3
C 0.825 0.171 -0.875 -22 18 1
C 0.684 1.534 -1.556 30 -23 28
O 0.195 1.765 -2.626 -13 10 -21
N 1.186 2.484 -0.679 -16 14 -23
C 1.746 1.972 0.468 -23 2 0
O 2.175 2.618 1.392 13 -3 9
C 1.730 0.460 0.330 23 26 12
S 3.409 -0.152 -0.081 91 -26 3
C 4.265 0.383 1.399 2304 -732 -322
O 3.885 0.691 -1.200 -13 5 -15
C -1.248 0.124 0.579 19 12 15
C -2.516 -0.362 0.874 -12 5 3
H -5.238 -1.317 -0.209 11 -8 8
H -4.584 -2.907 0.158 -1 -16 -1
H -4.745 -1.700 1.437 5 -7 -20
H -2.839 -2.592 -1.637 -3 -3 -7
H -0.596 -1.730 -2.169 -16 11 23
H 1.302 -0.498 -1.591 4 -8 -7
H 1.162 3.472 -0.876 8 -15 7
H 1.421 -0.023 1.254 -7 -3 7
H 3.831 -0.118 2.263 83 -30 -7
H 4.192 1.463 1.497 94 -14 -8
H 5.401 0.038 1.252 -2566 784 329
H -0.817 0.890 1.214 -11 -15 -13
H -3.048 0.028 1.732 2 -4 -5